Calculated conformers (gas phase, atoms numbered as in the SMILES, hydrogens last, ±0.4 kJ/mol)

CC(=O)O/C=C(\Cc1ccccc1)C1CC1:

conformer	shape	relative energy (kJ/mol)
1	C1-C2-O4-C5 180°; C2-O4-C5-C6 -178°; C5-C6-C7-C8 -106°; C6-C7-C8-C9 -111°; C5-C6-C14-C15 98°	0.0
2	C1-C2-O4-C5 178°; C2-O4-C5-C6 178°; C5-C6-C7-C8 104°; C6-C7-C8-C9 111°; C5-C6-C14-C15 -27°	0.1
3	C1-C2-O4-C5 179°; C2-O4-C5-C6 176°; C5-C6-C7-C8 -113°; C6-C7-C8-C9 -121°; C5-C6-C14-C15 -101°	0.5
4	C1-C2-O4-C5 179°; C2-O4-C5-C6 171°; C5-C6-C7-C8 117°; C6-C7-C8-C9 105°; C5-C6-C14-C15 100°	1.8

CC(=O)O/C=C(/O)C1CC1:

conformer	shape	relative energy (kJ/mol)
1	C1-C2-O4-C5 180°; C2-O4-C5-C6 179°; C5-C6-O7-H15 161°; C5-C6-C8-C9 -45°	0.0
2	C1-C2-O4-C5 180°; C2-O4-C5-C6 -63°; C5-C6-O7-H15 169°; C5-C6-C8-C9 -48°	4.3
3	C1-C2-O4-C5 -9°; C2-O4-C5-C6 -77°; C5-C6-O7-H15 162°; C5-C6-C8-C9 -37°	20.2
4	C1-C2-O4-C5 -1°; C2-O4-C5-C6 -99°; C5-C6-O7-H15 162°; C5-C6-C8-C9 -39°	20.8
5	C1-C2-O4-C5 -1°; C2-O4-C5-C6 119°; C5-C6-O7-H15 -146°; C5-C6-C8-C9 154°	21.8

CC(=O)O/C=C(/c1ccncc1)C1CC1:

conformer	shape	relative energy (kJ/mol)
1	C1-C2-O4-C5 -180°; C2-O4-C5-C6 179°; C5-C6-C7-C8 -152°; C5-C6-C13-C14 -129°	0.0
2	C1-C2-O4-C5 178°; C2-O4-C5-C6 178°; C5-C6-C7-C8 -152°; C5-C6-C13-C14 -127°	0.1
3	C1-C2-O4-C5 -178°; C2-O4-C5-C6 -176°; C5-C6-C7-C8 -41°; C5-C6-C13-C14 -40°	4.3

CC(=O)O/C=C(\c1ccncc1)C1CC1:

conformer	shape	relative energy (kJ/mol)
1	C1-C2-O4-C5 -178°; C2-O4-C5-C6 179°; C5-C6-C7-C8 -158°; C5-C6-C13-C14 -112°	0.0
2	C1-C2-O4-C5 178°; C2-O4-C5-C6 177°; C5-C6-C7-C8 -87°; C5-C6-C13-C14 27°	5.8

CC(C)(C)/C(=C/S(C)(=O)=O)C1CC1:

conformer	shape	relative energy (kJ/mol)
1	C1-C2-C5-C6 117°; C5-C6-S7-C8 -70°; C2-C5-C11-C12 -76°	0.0
2	C1-C2-C5-C6 110°; C5-C6-S7-C8 -156°; C2-C5-C11-C12 71°	0.1
3	C1-C2-C5-C6 118°; C5-C6-S7-C8 -48°; C2-C5-C11-C12 148°	0.6
4	C1-C2-C5-C6 -104°; C5-C6-S7-C8 -99°; C2-C5-C11-C12 -127°	5.5

CC(C)(C)/C(=C\S(C)(=O)=O)C1CC1:

conformer	shape	relative energy (kJ/mol)
1	C1-C2-C5-C6 77°; C5-C6-S7-C8 95°; C2-C5-C11-C12 154°	0.0
2	C1-C2-C5-C6 -82°; C5-C6-S7-C8 164°; C2-C5-C11-C12 162°	2.8
3	C1-C2-C5-C6 168°; C5-C6-S7-C8 -92°; C2-C5-C11-C12 86°	3.2
4	C1-C2-C5-C6 -177°; C5-C6-S7-C8 -135°; C2-C5-C11-C12 -84°	4.8
5	C1-C2-C5-C6 28°; C5-C6-S7-C8 71°; C2-C5-C11-C12 94°	13.6